Calculated positions (Å) and forces (kJ/mol/Å, ±0.9), distorted molecules. Atoms in the order of the SMILES, hydrogens last

O=C(CC1CC1)O/N=C\Oc1ccccc1

Energy above the relaxed shape: 204.6 kJ/mol

29
positions, forces
O -0.684 -1.329 1.648 -304.6 373.9 289.1
C -0.141 -2.218 1.180 215.6 -340.3 -423.7
C -0.786 -3.297 0.217 107.9 31.7 332.8
C -1.269 -2.743 -1.031 17.9 -117.0 -404.4
C -0.371 -1.792 -1.889 84.7 -30.6 90.8
C -1.702 -1.393 -1.319 414.6 283.9 668.7
O 1.219 -2.301 1.135 25.0 -87.9 -30.6
N 1.888 -1.413 1.984 81.9 121.4 62.6
C 1.935 -0.202 1.541 -165.0 -277.3 -88.7
O 1.352 0.119 0.374 14.0 128.4 -21.3
C 0.885 1.448 0.313 218.3 -111.7 -349.5
C 0.102 1.947 1.223 -336.1 -40.4 582.1
C -0.357 3.257 1.129 -162.7 23.9 187.6
C -0.044 4.006 0.042 -190.2 305.7 -8.2
C 0.666 3.509 -1.001 198.9 -142.4 -85.1
C 1.170 2.227 -0.827 75.8 -117.4 -57.8
H -1.637 -3.581 0.819 -31.5 -56.0 13.1
H -0.064 -4.126 0.173 -43.4 23.6 -45.3
H -1.802 -3.449 -1.725 63.9 23.1 111.1
H 0.625 -1.505 -1.410 -174.4 -11.4 -64.1
H -0.336 -1.942 -2.963 4.6 -14.5 22.6
H -2.459 -1.215 -1.899 -392.9 78.2 -312.7
H -1.675 -0.660 -0.318 -8.6 -169.3 -284.9
H 2.370 0.537 2.130 78.4 108.4 81.1
H -0.263 1.284 2.147 92.5 141.4 -210.2
H -1.083 3.682 1.914 135.9 -77.9 -121.6
H -0.508 5.016 -0.036 57.3 -76.7 9.8
H 1.020 4.039 -1.891 -61.8 6.8 46.9
H 1.802 1.760 -1.583 -16.0 20.4 9.7

O=[N+]([O-])/C=C/B(O)O

Energy above the relaxed shape: 214.8 kJ/mol

12
positions, forces
O 0.364 0.599 -2.903 183.9 108.0 -181.2
N -0.731 0.638 -2.438 466.4 -360.1 646.6
O -1.750 0.670 -2.925 -652.4 131.7 -383.1
C -0.755 0.111 -0.941 572.4 115.2 -112.3
C 0.453 -0.072 -0.316 -157.7 101.0 -277.2
B 0.637 -0.312 1.122 -235.8 -127.4 618.7
O -0.580 -0.407 1.866 -90.9 3.8 212.8
O 1.724 -0.476 1.922 191.2 79.1 -769.6
H -1.643 0.152 -0.502 -363.7 -20.1 144.9
H 1.327 0.198 -0.857 47.4 -12.0 -84.6
H -0.710 -0.490 2.921 119.0 26.7 -397.0
H 1.689 -0.544 2.786 -79.6 -46.0 581.9

C[Si](C)(C)NC(=S)Nc1ccc(C(F)(F)F)cc1

Energy above the relaxed shape: 100.0 kJ/mol

33
positions, forces
C 0.695 2.862 -2.899 16.0 3.9 -2.4
Si 1.348 1.259 -2.229 110.4 88.2 -158.7
C 2.682 1.596 -0.969 -19.1 -14.5 13.7
C 1.993 0.138 -3.559 15.5 12.7 -4.3
N 0.102 0.441 -1.430 241.9 -41.6 824.5
C -1.053 -0.054 -1.643 -296.3 -92.3 -236.8
S -1.604 0.083 -3.210 -82.9 -21.7 -60.5
N -1.848 -0.663 -0.710 42.0 11.8 30.0
C -1.574 -0.928 0.642 -1.9 2.4 -2.4
C -2.564 -0.663 1.592 1.2 1.2 3.7
C -2.344 -0.954 2.928 -3.3 0.6 -2.3
C -1.127 -1.497 3.330 2.4 0.0 -2.5
C -0.891 -1.754 4.787 3.2 -3.2 1.4
F -1.950 -2.331 5.365 -1.0 -0.1 -0.2
F -0.662 -0.615 5.457 0.1 0.6 -0.4
F 0.163 -2.549 4.995 -1.9 1.6 -0.6
C -0.142 -1.769 2.391 1.2 0.5 4.4
C -0.368 -1.501 1.046 4.9 5.4 -2.2
H 0.329 3.500 -2.095 -1.3 2.6 1.5
H 1.495 3.397 -3.414 -1.4 4.9 -0.9
H -0.117 2.691 -3.602 -0.6 -2.5 0.6
H 2.310 2.202 -0.141 1.2 0.3 1.5
H 3.505 2.144 -1.429 -4.2 -0.8 -5.9
H 3.094 0.672 -0.558 0.0 1.4 0.9
H 2.845 0.608 -4.054 2.9 -3.7 -4.5
H 1.228 -0.067 -4.306 -1.4 1.0 2.3
H 2.329 -0.810 -3.141 0.8 -1.8 0.9
H 0.317 0.363 -0.240 -36.5 39.2 -389.7
H -2.783 -0.833 -1.043 7.8 6.2 -7.9
H -3.498 -0.221 1.275 -0.3 -0.5 -0.2
H -3.113 -0.751 3.659 0.6 0.0 -0.4
H 0.791 -2.217 2.701 -0.2 0.6 -0.6
H 0.377 -1.767 0.310 0.1 -2.3 -2.2

NCC/C(O)=C/S

Energy above the relaxed shape: 16.2 kJ/mol

16
positions, forces
N -1.742 1.101 -0.462 -0.5 -0.2 -3.4
C -0.609 1.403 0.427 2.7 0.6 0.5
C -0.051 0.103 1.000 -3.5 1.7 1.0
C 0.580 -0.769 -0.043 7.0 3.4 12.9
O -0.170 -1.046 -1.146 0.2 -1.8 -1.5
C 1.808 -1.287 0.084 139.4 45.7 205.1
S 2.586 -2.328 -1.092 4.2 1.5 6.0
H -1.994 1.908 -1.015 0.2 0.4 -0.1
H -2.557 0.851 0.083 -0.8 -0.7 1.5
H -0.882 2.080 1.240 -0.1 -0.1 0.6
H 0.160 1.894 -0.170 -0.8 -0.2 0.3
H -0.871 -0.440 1.483 0.2 0.0 -0.4
H 0.686 0.326 1.769 0.3 -0.1 -0.2
H -0.907 -0.404 -1.162 1.0 0.2 0.2
H 2.448 -1.064 1.057 -148.0 -50.9 -223.0
H 1.576 -2.307 -1.969 -1.4 0.7 0.5

C[S@@](=O)/C=C/C=C\C=C\CF

Energy above the relaxed shape: 100.1 kJ/mol

22
positions, forces
C -2.648 -0.449 3.516 -312.6 51.1 -362.4
S -1.940 1.076 2.770 -32.4 -105.6 -50.7
O -0.476 1.040 3.025 -40.9 -2.0 -14.9
C -2.220 0.501 1.031 228.5 100.4 192.2
C -1.106 0.413 0.300 63.2 11.6 3.1
C -1.147 0.121 -1.111 -218.2 12.8 75.0
C -0.078 -0.082 -1.865 -46.4 -81.2 -406.8
C 1.290 -0.062 -1.534 417.7 32.3 154.2
C 2.417 -0.210 -2.348 -464.5 11.8 -57.6
C 3.810 -0.115 -1.949 -45.4 45.9 29.2
F 4.420 -1.278 -2.310 85.8 -57.9 -21.7
H -3.806 -0.554 3.149 263.6 41.2 73.0
H -2.129 -1.297 3.135 55.7 -52.1 -5.4
H -2.671 -0.352 4.527 23.0 19.0 277.4
H -3.193 0.544 0.674 -160.6 -23.0 -58.2
H -0.113 0.594 0.762 -85.5 -24.7 -3.0
H -2.198 0.059 -1.521 142.7 -1.8 12.6
H -0.310 -0.312 -2.980 51.2 37.8 178.6
H 1.598 0.134 -0.464 -70.5 -22.3 -94.9
H 2.128 -0.376 -3.412 82.5 4.3 62.0
H 4.257 0.734 -2.452 47.5 0.0 -14.1
H 3.888 0.018 -0.880 15.7 2.3 32.5

CC(=O)CCCCc1ccc(N)cc1

Energy above the relaxed shape: 15.1 kJ/mol

31
positions, forces
C 0.947 -2.314 -1.095 1.4 -0.2 0.0
C 2.039 -1.594 -1.847 5.5 -3.7 1.1
O 3.197 -1.949 -1.772 -5.0 1.8 -0.4
C 1.630 -0.404 -2.687 -9.1 -3.6 3.5
C 0.830 0.627 -1.893 -182.7 -94.5 78.2
C 1.628 1.221 -0.739 -10.5 -9.5 3.8
C 0.772 2.079 0.195 -1.7 1.8 2.0
C -0.298 1.275 0.886 0.6 -0.3 0.3
C 0.036 0.333 1.860 -0.4 1.3 -0.2
C -0.930 -0.457 2.466 -1.1 0.3 -1.3
C -2.276 -0.327 2.113 1.3 0.3 -0.4
N -3.245 -1.163 2.676 -2.2 -0.2 -0.4
C -2.620 0.612 1.142 3.4 2.2 -0.2
C -1.642 1.397 0.542 -2.2 -0.7 1.4
H 0.074 -2.471 -1.728 -0.3 -0.2 -0.3
H 0.622 -1.705 -0.249 -0.2 -0.6 0.2
H 1.326 -3.263 -0.728 0.1 0.0 -0.2
H 2.537 0.033 -3.105 0.3 1.7 1.5
H 1.022 -0.779 -3.515 0.4 0.4 -0.2
H 0.509 1.427 -2.563 -7.8 -3.7 3.3
H -0.172 0.119 -1.469 207.7 108.0 -89.8
H 2.085 0.417 -0.154 0.2 0.5 -0.8
H 2.453 1.816 -1.136 0.2 0.5 -2.8
H 0.306 2.886 -0.375 0.2 0.3 -0.7
H 1.418 2.549 0.939 0.3 -0.2 -0.1
H 1.072 0.215 2.155 0.7 -0.1 0.3
H -0.644 -1.183 3.217 0.6 -0.4 1.3
H -4.172 -0.771 2.678 0.8 -0.4 -0.4
H -3.002 -1.516 3.586 0.6 -0.4 1.3
H -3.657 0.724 0.851 -1.8 0.1 -0.5
H -1.933 2.118 -0.212 0.1 -0.6 0.7

C/C(=C/C=O)C(C)(C)C

Energy above the relaxed shape: 591.1 kJ/mol

23
positions, forces
C -0.979 -1.719 1.032 -693.4 613.9 -763.0
C 0.010 -0.885 0.482 532.8 267.2 29.1
C 1.349 -1.284 0.773 -464.3 1210.2 -778.9
C 2.597 -0.439 0.614 -495.8 -50.0 -315.0
O 3.526 -1.083 0.878 545.5 -95.2 153.0
C -0.342 0.503 -0.293 -21.4 -128.7 185.0
C -1.867 0.626 -0.449 58.7 75.5 -364.8
C 0.098 1.896 0.430 610.7 -1549.9 1118.6
C 0.310 0.389 -1.639 -12.7 183.5 -179.0
H -1.745 -1.190 1.547 -42.1 30.1 78.4
H -0.699 -2.499 1.398 318.6 -843.4 442.4
H -1.649 -2.058 -0.003 132.8 45.6 253.8
H 1.442 -1.936 1.366 153.0 -914.3 747.2
H 2.581 0.478 -0.073 32.1 -49.3 130.2
H -2.415 0.860 0.472 -2.8 -47.0 -52.0
H -1.831 1.537 -1.158 -92.8 -79.8 124.9
H -2.268 -0.166 -1.227 31.7 107.8 213.8
H -0.121 2.580 -0.042 -372.5 1198.8 -792.4
H -0.288 1.820 1.550 10.8 62.9 -237.7
H 1.273 1.769 0.720 -256.3 84.5 -122.7
H 0.032 1.269 -2.274 -8.5 -25.7 52.7
H 0.033 -0.428 -2.308 5.0 -45.5 63.8
H 1.382 0.514 -1.600 30.9 -51.4 13.1